## Bond strengths (computed, isolated molecules, 298.15 K, ±0.5 kcal/mol)

### CCc1oc(Cl)cc1C(F)(F)F

bond,radicals formed,bond dissociation enthalpy (kcal/mol)
C-H,CCc1oc(Cl)[c]c1C(F)(F)F + [H],122.4
C-F,CCc1oc(Cl)cc1[C](F)F + [F],120.7
C-C,CCc1[c]cc(Cl)o1 + F[C](F)F,116.7
C-C,[CH2]C + FC(F)(F)c1[c]oc(Cl)c1,114.5
C-H,[CH2]Cc1oc(Cl)cc1C(F)(F)F + [H],102.7
C-Cl,CCc1o[c]cc1C(F)(F)F + [Cl],101.3
C-H,C[CH]c1oc(Cl)cc1C(F)(F)F + [H],84.1
C-C,[CH3] + [CH2]c1oc(Cl)cc1C(F)(F)F,74.9

### CCc1oc(N)cc1C(=O)OC

bond,radicals formed,bond dissociation enthalpy (kcal/mol)
C-H,CCc1oc(N)[c]c1C(=O)OC + [H],121.4
C-C,CCc1[c]cc(N)o1 + CO[C]=O,115.9
C-C,[CH2]C + COC(=O)c1[c]oc(N)c1,113.8
C-N,CCc1o[c]cc1C(=O)OC + [NH2],111.2
C-H,[CH2]Cc1oc(N)cc1C(=O)OC + [H],102.3
C-O,CCc1oc(N)cc1[C]=O + C[O],99.3
C-H,[CH2]OC(=O)c1cc(N)oc1CC + [H],98.8
C-O,CCc1oc(N)cc1C([O])=O + [CH3],87.2
C-H,C[CH]c1oc(N)cc1C(=O)OC + [H],80.5
N-H,CCc1oc([NH])cc1C(=O)OC + [H],79.0
C-C,[CH3] + [CH2]c1oc(N)cc1C(=O)OC,70.6